## Geometry and vibrations (computed, isolated molecules, Å, at the energy minimum)

### O[C@@H](CO[C@@]12CCCCC[C@@H]1CCCC2)[C@@H](O)c1nc(F)ns1, C16H25FN2O3S

48
O[C@@H](CO[C@@]12CCCCC[C@@H]1CCCC2)[C@@H](O)c1nc(F)ns1
O -1.544 1.967 -2.788
C -1.687 0.580 -2.523
C -0.469 0.060 -1.788
O -0.367 0.852 -0.620
C 0.879 0.843 0.115
C 0.516 1.593 1.395
C -0.458 0.914 2.356
C 0.188 -0.177 3.207
C 0.355 -1.540 2.518
C 0.382 -1.532 0.989
C 1.387 -0.596 0.311
C 2.770 -0.614 0.965
C 3.783 0.177 0.147
C 3.312 1.613 -0.049
C 1.919 1.650 -0.672
C -2.999 0.393 -1.745
O -4.040 1.072 -2.414
C -3.417 -1.035 -1.664
N -2.823 -1.961 -0.949
C -3.498 -3.114 -1.169
F -3.079 -4.194 -0.550
N -4.528 -3.174 -1.957
S -4.753 -1.646 -2.539
H -1.129 2.334 -1.997
H -1.782 0.083 -3.490
H 0.401 0.183 -2.437
H -0.593 -0.997 -1.548
H 1.429 1.836 1.941
H 0.091 2.544 1.065
H -0.845 1.686 3.024
H -1.318 0.523 1.807
H 1.161 0.194 3.541
H -0.399 -0.320 4.115
H 1.257 -2.023 2.897
H -0.474 -2.188 2.810
H -0.618 -1.317 0.613
H 0.605 -2.552 0.665
H 1.542 -0.984 -0.703
H 3.094 -1.653 1.068
H 2.719 -0.203 1.976
H 4.760 0.162 0.632
H 3.905 -0.299 -0.831
H 3.306 2.127 0.915
H 4.008 2.160 -0.687
H 1.562 2.678 -0.764
H 1.987 1.243 -1.685
H -2.858 0.776 -0.730
H -3.642 1.874 -2.771

Harmonic vibrations (cm^-1): 13, 28, 29, 62, 84, 97, 123, 128, 144, 165, 175, 197, 198, 249, 271, 278, 304, 315, 322, 331, 346, 356, 400, 402, 411, 433, 449, 459, 480, 484, 526, 536, 565, 583, 600, 606, 616, 653, 711, 736, 754, 769, 778, 801, 818, 853, 862, 869, 873, 908, 925, 942, 952, 955, 969, 986, 998, 1028, 1043, 1047, 1075, 1081, 1097, 1100, 1127, 1129, 1134, 1140, 1149, 1160, 1171, 1188, 1190, 1212, 1235, 1248, 1252, 1271, 1281, 1289, 1295, 1300, 1316, 1321, 1337, 1352, 1368, 1371, 1372, 1375, 1384, 1388, 1390, 1392, 1397, 1402, 1412, 1417, 1421, 1423, 1441, 1476, 1486, 1488, 1490, 1496, 1501, 1506, 1512, 1514, 1516, 1518, 1575, 2994, 3019, 3022, 3024, 3028, 3029, 3033, 3034, 3035, 3036, 3040, 3041, 3061, 3071, 3072, 3074, 3076, 3078, 3080, 3083, 3088, 3091, 3097, 3747, 3769
Zero-point energy: 257.6 kcal/mol
Entropy at 298.15 K (vibrations below 60 cm^-1 counted as 60): 625.4 J/(mol K)
Rotational constants (GHz): 0.381, 0.151, 0.127

### O[C@@H](CO[C@@]12CCCCC[C@H]1CCCC2)[C@@H](O)c1nc(F)ns1, C16H25FN2O3S

48
O[C@@H](CO[C@@]12CCCCC[C@H]1CCCC2)[C@@H](O)c1nc(F)ns1
O -1.706 2.148 1.907
C -1.258 1.063 2.696
C -1.159 -0.205 1.871
O -0.488 0.135 0.674
C -0.505 -0.862 -0.375
C -1.959 -1.114 -0.807
C -2.199 -1.456 -2.281
C -2.336 -0.223 -3.177
C -1.057 0.568 -3.432
C -0.270 0.946 -2.179
C 0.362 -0.271 -1.494
C 1.775 0.007 -0.985
C 2.433 -1.254 -0.437
C 1.571 -1.915 0.632
C 0.151 -2.150 0.128
C 0.044 1.462 3.408
O 0.474 0.402 4.224
C 1.142 1.898 2.482
N 2.328 1.341 2.525
C 3.115 2.002 1.642
F 4.357 1.596 1.509
N 2.676 3.001 0.944
S 1.090 3.197 1.371
H -1.429 1.939 1.006
H -1.989 0.893 3.487
H -2.169 -0.565 1.663
H -0.620 -0.966 2.439
H -2.367 -1.915 -0.186
H -2.539 -0.217 -0.574
H -1.422 -2.125 -2.659
H -3.133 -2.016 -2.343
H -3.079 0.438 -2.721
H -2.749 -0.530 -4.140
H -1.316 1.471 -3.988
H -0.397 -0.015 -4.082
H -0.909 1.489 -1.477
H 0.525 1.639 -2.463
H 0.454 -1.061 -2.248
H 2.371 0.415 -1.804
H 1.727 0.777 -0.214
H 3.420 -1.021 -0.034
H 2.585 -1.958 -1.261
H 1.539 -1.271 1.514
H 2.013 -2.862 0.944
H -0.466 -2.599 0.909
H 0.159 -2.861 -0.704
H -0.207 2.330 4.027
H 1.417 0.277 4.061

Harmonic vibrations (cm^-1): 18, 27, 46, 64, 80, 100, 108, 132, 137, 182, 188, 199, 224, 229, 266, 291, 291, 304, 314, 324, 340, 352, 370, 374, 408, 443, 457, 472, 473, 497, 513, 518, 543, 565, 578, 602, 606, 619, 715, 739, 774, 797, 799, 821, 844, 850, 862, 870, 878, 891, 904, 939, 956, 969, 980, 997, 1006, 1017, 1044, 1075, 1082, 1087, 1095, 1100, 1107, 1122, 1123, 1132, 1136, 1155, 1175, 1184, 1199, 1213, 1234, 1247, 1257, 1258, 1279, 1283, 1298, 1310, 1315, 1325, 1335, 1349, 1366, 1376, 1376, 1378, 1380, 1382, 1386, 1389, 1395, 1399, 1405, 1408, 1414, 1442, 1461, 1482, 1487, 1490, 1491, 1492, 1494, 1502, 1503, 1505, 1507, 1522, 1576, 3009, 3012, 3014, 3014, 3016, 3019, 3024, 3028, 3031, 3034, 3038, 3046, 3063, 3066, 3067, 3068, 3072, 3072, 3073, 3075, 3085, 3087, 3108, 3737, 3746
Zero-point energy: 257.3 kcal/mol
Entropy at 298.15 K (vibrations below 60 cm^-1 counted as 60): 624.5 J/(mol K)
Rotational constants (GHz): 0.358, 0.195, 0.178